Calculated isomers (isolated molecules, 298.15 K)

**C6H11BO3 (±0.8 kJ/mol)**

| isomer | relative enthalpy (kJ/mol) |
| --- | --- |
| OB(O)[C@H]1CCC=C[C@@H]1O | 0 |
| OB(O)[C@H]1CCC=C[C@H]1O | 1 |

**C7H11NO3 (±0.9 kJ/mol)**

| isomer | relative enthalpy (kJ/mol) |
| --- | --- |
| O=C(CC1CC1)O/N=C/CO | 0 |
| O=C(CC1CC1)O/N=C\CO | 8 |

**C12H19N (±1 kJ/mol)**

| isomer | relative enthalpy (kJ/mol) |
| --- | --- |
| C=C[C@H]1CC[C@H](C#N)C[C@@H]1C(C)C | 0 |
| C=C[C@H]1CC[C@@H](C#N)C[C@H]1C(C)C | 6 |
| C=C[C@H]1CC[C@@H](C#N)C[C@@H]1C(C)C | 6 |
| C=C[C@H]1CC[C@H](C#N)C[C@H]1C(C)C | 13 |

**C4H9BClNO3 (±1.9 kJ/mol)**

| isomer | relative enthalpy (kJ/mol) |
| --- | --- |
| O=C(CB(O)O)NCCCl | 0 |
| CN(CB(O)O)C(=O)CCl | 66 |